Tautomeric equilibria (calculated, gas phase, 298.15 K, ±0.02 eV)

tautomer A: tautomer B; ΔH (A to B) (eV); ΔG (A to B) (eV)
- C#CCOC(O)C=N: C#CCOC(=O)CN; -0.881; -0.919
- C#CCOC(O)=CN: C#CCOC(=O)CN; -1.132; -1.130
- C#CCOC(O)=CN(C)C: C#CCOC(=O)CN(C)C; -0.934; -0.950
- C#CCOC(O)=CN=C(C)O: C#CCOC(=O)CNC(C)=O; -1.425; -1.456
- C#CCOC(O)=CNC(C)=O: C#CCOC(=O)CNC(C)=O; -0.889; -0.950
- C#CCOC(=O)CN=C(C)O: C#CCOC(=O)CNC(C)=O; -0.582; -0.644
- C#CCOC(O)=CNC(=C)O: C#CCOC(=O)CNC(C)=O; -2.287; -2.301
- C#CCOC(O)C=O: C#CCOC(=O)CO; -0.726; -0.737
- C#CCOC(O)=CO: C#CCOC(=O)CO; -1.182; -1.187